## Geometry, calculated (gas phase, Å, at the energy minimum)

17
C5H7NO3S
H 0.4787 -1.5178 -1.3405
H 0.0016 -1.6472 0.3279
H -3.9777 1.1578 1.0936
H -1.9847 -1.3803 -1.2492
N 2.9709 0.9449 0.7326
H -1.3806 0.2040 -1.7068
H 2.5676 1.8531 0.5905
C 0.8830 0.1996 -0.1893
O -1.7199 0.0261 1.4128
H 3.8878 0.8371 1.1228
C -1.3958 -0.5302 -0.9012
C 0.0034 -0.9697 -0.5246
S -3.6708 0.8388 -0.1683
C 2.2619 -0.1446 0.3903
C -2.1234 0.0723 0.2813
O 0.5711 1.3550 -0.3695
O 2.6269 -1.2990 0.4977
SMILES: NC(=O)C(=O)CCC(=O)S

23
C9H9NO3S
H -3.0709 -2.9676 0.1252
H -2.7271 -4.6641 0.3750
C 0.5839 4.1971 1.4904
O 0.3461 -0.2539 1.5587
H 0.9985 5.0130 -0.4698
H 0.8795 -2.1691 -1.6887
H 0.1518 0.2677 -1.5109
H 1.0388 2.5400 -1.3627
C 0.8139 -0.2040 -0.7839
O -1.7558 -1.2507 -0.5721
C -1.1343 -3.5133 -0.1554
C 0.5951 -1.7010 -0.7436
C 0.8380 4.1417 0.1450
C 0.6235 1.8892 0.6600
H 1.1974 -2.1830 0.0241
O -0.2532 -4.3505 -0.1829
C 0.5677 0.4245 0.5734
C 0.8599 2.8104 -0.3333
N -2.4267 -3.7370 0.1409
H 1.8381 0.0257 -1.0841
H 0.5084 5.0769 2.1075
S 0.3717 2.6519 2.1787
C -0.8445 -2.0438 -0.4916
SMILES: NC(=O)C(=O)CCC(=O)c1cccs1